Effects of one substituent (calculated, isolated molecules, 298.15 K, ±2 kJ/mol):

Bond dissociation enthalpy

substituent     molecule                    product                              bond dissociation enthalpy (kJ/mol)
hydroxy         CCc1cccc(CO)c1              CCc1cccc([CH]O)c1 + [H]              348.6
chloro          CCc1cccc(CCl)c1             CCc1cccc([CH]Cl)c1 + [H]             361.3
H               CCc1cccc(C)c1               [CH2]c1cccc(CC)c1 + [H]              374.4
ethyl           CCCc1cccc(CC)c1             CC[CH]c1cccc(CC)c1 + [H]             368.1
methylsulfinyl  CCc1cccc(CS(C)=O)c1         CCc1cccc([CH]S(C)=O)c1 + [H]         382.8
methoxymethyl   CCc1cccc(CCOC)c1            CCc1cccc([CH]COC)c1 + [H]            373.5
4-cyanophenyl   CCc1cccc(Cc2ccc(C#N)cc2)c1  CCc1cccc([CH]c2ccc(C#N)cc2)c1 + [H]  345.4

substituent      molecule                    product                              bond dissociation enthalpy (kJ/mol)
trifluoromethyl  N#CCOC(=O)C(N)C(F)(F)F      [CH2]C#N + NC(C([O])=O)C(F)(F)F      324.2
phenyl           N#CCOC(=O)C(N)c1ccccc1      [CH2]C#N + NC(C([O])=O)c1ccccc1      321.0
fluoro           N#CCOC(=O)C(N)F             [CH2]C#N + NC(F)C([O])=O             327.4
acetoxy          CC(=O)OC(N)C(=O)OCC#N       CC(=O)OC(N)C([O])=O + [CH2]C#N       323.4
nitro            N#CCOC(=O)C(N)[N+](=O)[O-]  [CH2]C#N + NC(C([O])=O)[N+](=O)[O-]  331.9
carbamoyl        N#CCOC(=O)C(N)C(N)=O        [CH2]C#N + NC(=O)C(N)C([O])=O        326.3
acetamido        CC(=O)NC(N)C(=O)OCC#N       CC(=O)NC(N)C([O])=O + [CH2]C#N       321.3
bromo            N#CCOC(=O)C(N)Br            [CH2]C#N + NC(Br)C([O])=O            330.4
chloro           N#CCOC(=O)C(N)Cl            [CH2]C#N + NC(Cl)C([O])=O            329.7
carboxy          N#CCOC(=O)C(N)C(=O)O        [CH2]C#N + NC(C([O])=O)C(=O)O        325.7
methoxy          COC(N)C(=O)OCC#N            COC(N)C([O])=O + [CH2]C#N            323.8
methylsulfonyl   CS(=O)(=O)C(N)C(=O)OCC#N    CS(=O)(=O)C(N)C([O])=O + [CH2]C#N    329.1

Proton affinity

substituent  molecule                 product                      proton affinity (kJ/mol)
acetamido    C=CC(N)C(=O)OCNC(C)=O    C=CC(N)C(=[OH+])OCNC(C)=O    895.9
methyl       C=CC(N)C(=O)OCC          C=CC(N)C(=[OH+])OCC          887.3
methylthio   C=CC(N)C(=O)OCSC         C=CC(N)C(=[OH+])OCSC         888.9
vinyl        C=CCOC(=O)C(N)C=C        C=CCOC(=[OH+])C(N)C=C        885.7
tert-butyl   C=CC(N)C(=O)OCC(C)(C)C   C=CC(N)C(=[OH+])OCC(C)(C)C   893.5
hydroxy      C=CC(N)C(=O)OCO          C=CC(N)C(=[OH+])OCO          868.8
ethynyl      C#CCOC(=O)C(N)C=C        C#CCOC(=[OH+])C(N)C=C        875.6
cyclopropyl  C=CC(N)C(=O)OCC1CC1      C=CC(N)C(=[OH+])OCC1CC1      892.6
mercapto     C=CC(N)C(=O)OCS          C=CC(N)C(=[OH+])OCS          872.2
benzyl       C=CC(N)C(=O)OCCc1ccccc1  C=CC(N)C(=[OH+])OCCc1ccccc1  896.8
phenyl       C=CC(N)C(=O)OCc1ccccc1   C=CC(N)C(=[OH+])OCc1ccccc1   894.3
ethyl        C=CC(N)C(=O)OCCC         C=CC(N)C(=[OH+])OCCC         889.6